## Geometry (calculated, isolated molecules, Å, at the energy minimum)

23
C7H13NO2
H -1.2353 1.3725 -1.0964
C 0.1201 1.8911 1.2258
H -1.1732 -2.2234 0.6504
H 0.4202 1.8022 -1.5358
H 0.9347 -0.5441 -2.0795
O -0.5635 -0.3277 0.8674
H -0.7197 -2.3302 -1.8298
C 0.8974 -2.1515 0.3201
H 0.0988 0.8056 2.9377
O 1.4190 -2.8940 -0.4741
H 0.7058 2.7128 0.8120
C -0.1131 -0.2529 -1.9746
H 0.5962 2.3380 3.1623
H 1.3909 -1.8797 1.2711
C -0.2049 1.0085 -1.1230
H -0.4949 -0.0698 -2.9785
C 0.2408 0.7092 0.2957
H -1.9595 -1.1684 -1.3455
H 1.2897 0.3809 0.2894
N 0.6577 1.5470 2.5366
C -0.4848 -1.5423 0.1414
H -0.9315 2.2021 1.2419
C -0.8908 -1.3858 -1.3147

Structure: NC[C@@H]1CCC[C@@H](C=O)O1